**Electron affinities of radicals, computed (isolated molecules, 298.15 K, ±0.5 kcal/mol)**

| radical | anion | electron affinity (kcal/mol) |
| --- | --- | --- |
| [CH2]C(=O)Nc1cscc1Cl | [CH2-]C(=O)Nc1cscc1Cl | 45.9 |
| CC(=O)[N]c1cscc1Cl | CC(=O)[N-]c1cscc1Cl | 66.2 |